# Calculated conformers of COC(=O)c1cnno1 (isolated molecules, atoms numbered as in the SMILES, hydrogens last, machine-learned potential, ±0.4 kJ/mol)

conformer,shape,energy above the lowest (kJ/mol)
1,C1-O2-C3-O4 0°; O2-C3-C5-C6 180°,0.0
2,C1-O2-C3-O4 0°; O2-C3-C5-C6 1°,1.7

13
COC(=O)c1cnno1 conformer 1, 0.0 kJ/mol
C 1.812 -1.763 0.367
O 0.553 -1.196 -0.029
C 0.443 0.106 0.210
O 1.285 0.803 0.713
C -0.866 0.642 -0.219
C -1.353 1.903 -0.139
N -2.615 1.869 -0.680
N -2.896 0.705 -1.062
O -1.785 -0.141 -0.784
H 2.622 -1.285 -0.177
H 1.743 -2.814 0.116
H 1.962 -1.626 1.434
H -0.906 2.796 0.251

13
COC(=O)c1cnno1 conformer 2, 1.7 kJ/mol
C 0.311 -2.439 -0.006
O -0.233 -1.110 -0.004
C 0.692 -0.145 -0.008
O 1.879 -0.317 -0.014
C 0.035 1.179 -0.003
C -1.264 1.562 0.022
N -1.266 2.936 0.018
N -0.087 3.372 -0.007
O 0.804 2.267 -0.021
H 0.947 -2.582 0.863
H -0.546 -3.100 0.028
H 0.891 -2.602 -0.909
H -2.163 0.979 0.042